## Bond dissociation enthalpy by substituent (computed, gas phase, 298.15 K, machine-learned potential, ±2 kJ/mol)

| substituent | molecule | product | bond dissociation enthalpy (kJ/mol) |
| --- | --- | --- | --- |
| methylsulfonyl | COC(=O)CNC(=O)OCS(C)(=O)=O | COC(=O)CNC([O])=O + [CH2]S(C)(=O)=O | 378 |
| methyl | CCOC(=O)NCC(=O)OC | [CH2]C + COC(=O)CNC([O])=O | 376 |
| aminomethyl | COC(=O)CNC(=O)OCCN | COC(=O)CNC([O])=O + [CH2]CN | 378 |
| methylthio | COC(=O)CNC(=O)OCSC | COC(=O)CNC([O])=O + [CH2]SC | 339 |
| acetoxy | COC(=O)CNC(=O)OCOC(C)=O | COC(=O)CNC([O])=O + [CH2]OC(C)=O | 381 |
| ethyl | CCCOC(=O)NCC(=O)OC | [CH2]CC + COC(=O)CNC([O])=O | 376 |
| bromo | COC(=O)CNC(=O)OCBr | COC(=O)CNC([O])=O + [CH2]Br | 364 |
| hydroxymethyl | COC(=O)CNC(=O)OCCO | COC(=O)CNC([O])=O + [CH2]CO | 380 |
| trifluoromethyl | COC(=O)CNC(=O)OCC(F)(F)F | COC(=O)CNC([O])=O + [CH2]C(F)(F)F | 371 |
| methoxycarbonyl | COC(=O)CNC(=O)OCC(=O)OC | COC(=O)CNC([O])=O + [CH2]C(=O)OC | 350 |
| chloro | COC(=O)CNC(=O)OCCl | COC(=O)CNC([O])=O + [CH2]Cl | 365 |
| cyclopropyl | COC(=O)CNC(=O)OCC1CC1 | COC(=O)CNC([O])=O + [CH2]C1CC1 | 367 |